## Reaction thermochemistry (computed, isolated molecules, 298.15 K, ±0.03 eV)

reaction: type | heat of reaction (eV)
c1ccc2cocc2c1 + nitric acid, O[N+](=O)[O-] -> O=[N+]([O-])c1occ2ccccc12 + water, O: nitration of the aromatic ring with nitric acid | -1.196
C#CCCC(C)C(N)=O + chlorine, ClCl -> C#CCCC(C)(Cl)C(N)=O + hydrogen chloride, Cl: chlorination of a saturated carbon | -1.317
CC(C)(C)COCS(C)(=O)=O + methane, C -> isobutane, CC(C)C + CCOCS(C)(=O)=O: exchange of groups with methane | 0.238
C=CCOCC=CC(F)(F)F + bromine, BrBr -> C=CCOCC(Br)C(Br)C(F)(F)F: addition of bromine to the C=C bond | -1.048
CN(C)C1(C(F)F)CCNC1 + methane, C -> CN(C)C1(C)CCNC1 + FCF: exchange of groups with methane | 0.336
Cc1cc(C2CC2)n[nH]1 + nitric acid, O[N+](=O)[O-] -> Cc1[nH]nc(C2CC2)c1[N+](=O)[O-] + water, O: nitration of the aromatic ring with nitric acid | -1.315